**Computed conformers of O=[N+]([O-])CNS(=O)(=O)C[N+](=O)[O-] (isolated molecules, atoms numbered as in the SMILES, hydrogens last, from a machine-learned potential, ±0.1 kcal/mol)**

conformer  shape                                                                                                                          ΔE (kcal/mol)
1          O1-N2-C4-N5 -175°; N2-C4-N5-S6 -85°; C4-N5-S6-O7 -149°; N5-S6-C9-N10 68°; S6-C9-N10-O11 -40°; hydrogen bond N5-H···O11 2.29 Å  0.00
2          O1-N2-C4-N5 -13°; N2-C4-N5-S6 -80°; C4-N5-S6-O7 7°; N5-S6-C9-N10 75°; S6-C9-N10-O11 -58°                                       2.37
3          O1-N2-C4-N5 -169°; N2-C4-N5-S6 -90°; C4-N5-S6-O7 -22°; N5-S6-C9-N10 161°; S6-C9-N10-O11 -110°                                  4.26